Distorted molecules, calculated positions (Å) and forces (eV/Å, ±0.009). Atoms in the order of the SMILES, hydrogens last

# C[Si](C)(C)[C@@H]1O[C@@H]1c1ccc(C#N)cc1

Energy above the relaxed shape: 2.41 eV

C1: at (0.56, -0.30, 3.64); force (1.00, 0.84, 2.16)
Si2: at (0.49, -0.52, 1.81); force (1.44, 0.63, 1.20)
C3: at (-1.21, -0.52, 1.30); force (-2.60, -1.08, -1.01)
C4: at (1.43, -1.99, 1.30); force (-1.32, -2.85, 1.36)
C5: at (1.47, 0.92, 1.17); force (0.34, 1.34, -1.20)
O6: at (0.82, 2.20, 0.96); force (-0.37, -0.31, -1.00)
C7: at (1.31, 1.53, -0.22); force (0.02, -0.60, 1.98)
C8: at (0.34, 1.00, -1.24); force (-1.88, 4.83, 3.48)
C9: at (-0.94, 1.69, -1.25); force (0.67, -5.11, -5.09)
C10: at (-1.89, 1.19, -2.31); force (1.21, 4.85, 6.27)
C11: at (-1.55, 0.17, -3.04); force (4.04, -3.83, -2.00)
C12: at (-2.41, -0.30, -4.01); force (-3.81, -1.96, -3.39)
N13: at (-3.20, -0.72, -4.79); force (1.95, 1.01, 1.77)
C14: at (-0.26, -0.49, -3.01); force (0.40, 5.22, 4.58)
C15: at (0.76, 0.05, -2.07); force (-7.83, -1.11, -4.44)
H16: at (1.64, -0.25, 4.05); force (-1.51, -0.12, -0.80)
H17: at (0.09, 0.68, 3.97); force (0.42, -1.18, -0.53)
H18: at (0.07, -1.11, 4.21); force (0.11, 0.36, -0.35)
H19: at (-1.26, -0.77, 0.20); force (-0.26, -0.02, 1.20)
H20: at (-1.77, -1.34, 1.92); force (0.80, 1.51, -1.27)
H21: at (-1.72, 0.46, 1.40); force (0.29, -0.68, 0.21)
H22: at (1.41, -2.19, 0.25); force (-0.09, -0.05, -1.05)
H23: at (2.46, -2.04, 1.61); force (0.54, 0.22, 0.31)
H24: at (0.92, -2.94, 1.79); force (0.98, 1.79, -0.88)
H25: at (2.44, 1.12, 1.63); force (-0.11, -0.49, -0.22)
H26: at (2.21, 1.96, -0.60); force (0.41, 0.35, -0.35)
H27: at (-1.20, 2.40, -0.58); force (-0.52, 1.91, 1.74)
H28: at (-2.86, 1.65, -2.26); force (-0.28, -0.07, -0.58)
H29: at (0.00, -1.24, -3.61); force (0.60, -2.89, -2.44)
H30: at (1.62, -0.37, -1.99); force (5.37, -2.49, 0.36)

Bond to hydrogen, length, relaxed length, force on H away from its neighbour:
C1–H16 1.16 1.09 -1.70
C1–H17 1.14 1.09 -1.35
C1–H18 1.11 1.09 -0.49
C3–H19 1.13 1.09 -1.15
C3–H20 1.17 1.09 -2.11
C3–H21 1.11 1.10 -0.72
C4–H22 1.07 1.09 1.04
C4–H23 1.08 1.09 0.60
C4–H24 1.18 1.09 -2.22
C5–H25 1.09 1.08 -0.28
C7–H26 1.07 1.09 0.61
C9–H27 1.01 1.08 2.63
C10–H28 1.07 1.09 0.20
C14–H29 1.00 1.08 3.81
C15–H30 0.96 1.08 5.93

# C#C[C@@H](C=O)CCC=C

Energy above the relaxed shape: 0.81 eV

C1: at (-2.40, 0.48, 1.33); force (5.68, 2.31, -2.51)
C2: at (-1.34, 0.95, 0.86); force (-3.71, -1.65, 1.83)
C3: at (-0.05, 1.40, 0.40); force (1.51, -0.24, 2.45)
C4: at (1.14, 0.80, 1.36); force (-0.82, 0.21, -1.08)
O5: at (2.30, 0.88, 1.06); force (-0.34, 0.23, -0.03)
C6: at (0.24, 1.12, -1.01); force (-3.35, -2.17, -1.87)
C7: at (-0.10, -0.35, -1.40); force (1.18, -0.95, -1.89)
C8: at (0.76, -1.39, -0.66); force (0.10, 2.95, -2.32)
C9: at (0.25, -2.23, 0.17); force (0.04, -2.35, 1.56)
H10: at (-3.28, 0.29, 1.77); force (-2.34, -0.69, 1.05)
H11: at (0.03, 2.47, 0.52); force (-0.03, 0.46, 0.40)
H12: at (0.82, 0.27, 2.26); force (-0.21, 0.14, 0.08)
H13: at (-0.40, 1.75, -1.64); force (0.24, 0.06, 0.11)
H14: at (1.21, 1.29, -1.23); force (2.85, 0.67, -0.55)
H15: at (-1.13, -0.66, -1.24); force (-0.24, 0.55, 0.20)
H16: at (0.04, -0.49, -2.57); force (-0.02, 0.39, 2.23)
H17: at (1.82, -1.33, -0.83); force (0.35, -0.04, 0.04)
H18: at (0.92, -2.94, 0.66); force (-0.43, 0.12, 0.06)
H19: at (-0.81, -2.33, 0.31); force (-0.45, 0.02, 0.25)

Bond to hydrogen, length, relaxed length, force on H away from its neighbour:
C1–H10 1.00 1.06 2.65
C3–H11 1.08 1.10 0.50
C4–H12 1.09 1.09 0.06
C6–H13 1.10 1.09 -0.17
C6–H14 1.01 1.10 2.97
C7–H15 1.09 1.09 0.10
C7–H16 1.19 1.09 -2.25
C8–H17 1.08 1.08 0.34
C9–H18 1.09 1.08 -0.31
C9–H19 1.07 1.09 0.47

# C=C/C(C[Si](C)(C)C)=N/O

Energy above the relaxed shape: 0.52 eV

C1: at (0.54, -3.05, 0.01); force (-1.40, 2.25, 0.45)
C2: at (0.19, -2.41, -1.12); force (0.53, -0.44, -0.22)
C3: at (-0.57, -1.19, -1.27); force (-1.08, 0.37, 1.74)
C4: at (-1.11, -0.48, 0.00); force (1.00, 1.39, -2.37)
Si5: at (0.12, 0.86, 0.60); force (-0.84, 0.95, 0.29)
C6: at (-0.69, 1.72, 2.11); force (-1.94, -4.10, -0.80)
C7: at (1.72, 0.12, 1.13); force (0.01, -1.28, -1.11)
C8: at (0.41, 2.18, -0.74); force (1.14, -1.97, 0.56)
N9: at (-0.82, -0.80, -2.48); force (0.38, -0.18, 0.76)
O10: at (-1.58, 0.38, -2.46); force (-0.07, -0.06, -0.98)
H11: at (1.13, -3.91, 0.00); force (0.72, -1.16, -0.04)
H12: at (0.23, -2.62, 0.98); force (0.30, -0.50, -0.49)
H13: at (0.52, -2.80, -2.06); force (0.14, -0.30, -0.42)
H14: at (-1.30, -1.13, 0.79); force (-0.19, -1.40, 1.18)
H15: at (-2.03, 0.04, -0.23); force (0.02, -0.03, -0.10)
H16: at (-1.66, 2.11, 1.84); force (-0.21, 0.29, -0.16)
H17: at (-0.91, 0.94, 2.91); force (0.44, 0.96, -0.88)
H18: at (-0.11, 2.45, 2.50); force (1.90, 2.43, 1.32)
H19: at (2.20, -0.40, 0.26); force (-0.21, 0.36, 0.64)
H20: at (1.64, -0.61, 1.93); force (-0.21, -0.23, 0.11)
H21: at (2.38, 0.86, 1.49); force (0.83, 0.98, 0.28)
H22: at (-0.52, 2.61, -1.00); force (-0.84, 0.65, -0.46)
H23: at (1.13, 2.89, -0.35); force (0.06, 0.49, 0.13)
H24: at (0.88, 1.68, -1.59); force (-0.35, 0.28, 0.04)
H25: at (-1.68, 0.50, -3.42); force (-0.12, 0.24, 0.52)

Bond to hydrogen, length, relaxed length, force on H away from its neighbour:
C1–H11 1.04 1.08 1.36
C1–H12 1.11 1.08 -0.71
C2–H13 1.07 1.08 0.52
C4–H14 1.04 1.09 1.81
C4–H15 1.08 1.09 -0.01
C6–H16 1.08 1.09 0.33
C6–H17 1.14 1.08 -1.36
C6–H18 1.01 1.09 3.35
C7–H19 1.12 1.10 -0.75
C7–H20 1.09 1.10 0.25
C7–H21 1.05 1.09 1.30
C8–H22 1.06 1.09 1.12
C8–H23 1.08 1.09 0.41
C8–H24 1.09 1.09 -0.31
O10–H25 0.97 0.96 -0.47